Computed conformers (isolated molecules, atoms numbered as in the SMILES, hydrogens last, ±0.1 kcal/mol):

**C[Si](C)(C)[C@@H]1[C@H](CN)CC[C@@H]1S(C)(=O)=O**

conformer,shape,ΔE (kcal/mol)
1,C1-Si2-C5-C6 -44°; C5-C6-C7-N8 -178°; C6-C7-N8-H29 -69°; C10-C11-S12-C13 59°,0.00
2,C1-Si2-C5-C6 79°; C5-C6-C7-N8 52°; C6-C7-N8-H29 152°; C10-C11-S12-C13 55°,1.52
3,C1-Si2-C5-C6 -172°; C5-C6-C7-N8 179°; C6-C7-N8-H29 63°; C10-C11-S12-C13 61°,1.91
4,C1-Si2-C5-C6 -160°; C5-C6-C7-N8 84°; C6-C7-N8-H29 -68°; C10-C11-S12-C13 59°,3.02

**C[Si](C)(C)[C@@H]1[C@H](Cc2ccccn2)CCC[C@@H](N)[C@@H]1S(N)(=O)=O**

conformer,shape,ΔE (kcal/mol)
1,C1-Si2-C5-C6 -73°; C5-C6-C7-C8 167°; C6-C7-C8-C9 124°; C16-C17-N18-H48 -66°; C17-C19-S20-N21 80°; hydrogen bond N21-H···N18 2.22 Å,0.00
2,C1-Si2-C5-C6 133°; C5-C6-C7-C8 67°; C6-C7-C8-C9 73°; C16-C17-N18-H48 -60°; C17-C19-S20-N21 162°; hydrogen bond N18-H···O23 2.14 Å,0.08
3,C1-Si2-C5-C6 11°; C5-C6-C7-C8 63°; C6-C7-C8-C9 -132°; C16-C17-N18-H48 -59°; C17-C19-S20-N21 160°; hydrogen bond N18-H···O23 2.13 Å,0.25
4,C1-Si2-C5-C6 14°; C5-C6-C7-C8 62°; C6-C7-C8-C9 -141°; C16-C17-N18-H48 54°; C17-C19-S20-N21 81°; hydrogen bond N21-H···N18 2.28 Å,1.80

**C[Si](C)(C)[C@@H]1[C@H](Cc2ccccn2)CCC[C@@H](N)[C@H]1S(N)(=O)=O**

conformer,shape,ΔE (kcal/mol)
1,C1-Si2-C5-C6 -40°; C5-C6-C7-C8 149°; C6-C7-C8-C9 112°; C16-C17-N18-H48 -145°; C17-C19-S20-N21 77°; hydrogen bond N21-H···N18 2.21 Å,0.00
2,C1-Si2-C5-C6 91°; C5-C6-C7-C8 51°; C6-C7-C8-C9 -144°; C16-C17-N18-H48 70°; C17-C19-S20-N21 80°; hydrogen bond N18-H···O23 2.17 Å; hydrogen bond N21-H···N13 2.02 Å,1.01
3,C1-Si2-C5-C6 39°; C5-C6-C7-C8 61°; C6-C7-C8-C9 -163°; C16-C17-N18-H48 69°; C17-C19-S20-N21 -178°; hydrogen bond N21-H···N13 2.26 Å,2.11
4,C1-Si2-C5-C6 -84°; C5-C6-C7-C8 167°; C6-C7-C8-C9 -68°; C16-C17-N18-H48 63°; C17-C19-S20-N21 -55°,3.43
5,C1-Si2-C5-C6 154°; C5-C6-C7-C8 60°; C6-C7-C8-C9 35°; C16-C17-N18-H48 -177°; C17-C19-S20-N21 -160°; hydrogen bond N18-H···O23 2.23 Å,3.71